Conformers (computed, isolated molecules, atoms numbered as in the SMILES, hydrogens last, from a machine-learned potential, ±0.4 kJ/mol)

CCO[C@H]1C[C@@H](NN)[C@]2(C(=O)c3cocn3)CCC[C@]12C(C)C

| conformer | shape | energy above the lowest (kJ/mol) |
| --- | --- | --- |
| 1 | C1-C2-O3-C4 -180°; C2-O3-C4-C5 76°; C5-C6-N7-N8 -66°; C6-N7-N8-H34 -82°; C6-C9-C10-O11 24°; hydrogen bond N7-H···O11 2.15 Å | 0.0 |
| 2 | C1-C2-O3-C4 -178°; C2-O3-C4-C5 77°; C5-C6-N7-N8 -67°; C6-N7-N8-H34 -82°; C6-C9-C10-O11 22°; hydrogen bond N7-H···O11 2.14 Å | 0.1 |
| 3 | C1-C2-O3-C4 178°; C2-O3-C4-C5 70°; C5-C6-N7-N8 52°; C6-N7-N8-H34 150°; C6-C9-C10-O11 83° | 8.3 |
| 4 | C1-C2-O3-C4 178°; C2-O3-C4-C5 70°; C5-C6-N7-N8 -69°; C6-N7-N8-H34 154°; C6-C9-C10-O11 78° | 21.4 |
| 5 | C1-C2-O3-C4 82°; C2-O3-C4-C5 73°; C5-C6-N7-N8 -74°; C6-N7-N8-H34 73°; C6-C9-C10-O11 -122° | 23.9 |

CCO[C@H]1C[C@H](NN)c2ccc3c(c21)CCCCC3

| conformer | shape | energy above the lowest (kJ/mol) |
| --- | --- | --- |
| 1 | C1-C2-O3-C4 177°; C2-O3-C4-C5 75°; C5-C6-N7-N8 -52°; C6-N7-N8-H30 36° | 0.0 |
| 2 | C1-C2-O3-C4 -177°; C2-O3-C4-C5 -62°; C5-C6-N7-N8 75°; C6-N7-N8-H30 -85° | 0.4 |
| 3 | C1-C2-O3-C4 -178°; C2-O3-C4-C5 82°; C5-C6-N7-N8 75°; C6-N7-N8-H30 32° | 2.3 |
| 4 | C1-C2-O3-C4 178°; C2-O3-C4-C5 73°; C5-C6-N7-N8 77°; C6-N7-N8-H30 -157° | 2.6 |
| 5 | C1-C2-O3-C4 83°; C2-O3-C4-C5 76°; C5-C6-N7-N8 77°; C6-N7-N8-H30 -157° | 6.0 |

CCO[C@H]1C[C@](NO)(OC(=O)c2nccc3cccc(NC)c23)N1

| conformer | shape | energy above the lowest (kJ/mol) |
| --- | --- | --- |
| 1 | C1-C2-O3-C4 71°; C2-O3-C4-C5 169°; C5-C6-N7-O8 -58°; C6-N7-O8-H34 -100°; C5-C6-O9-C10 -159°; hydrogen bond N21-H···O11 2.12 Å | 0.0 |
| 2 | C1-C2-O3-C4 -178°; C2-O3-C4-C5 -172°; C5-C6-N7-O8 41°; C6-N7-O8-H34 94°; C5-C6-O9-C10 -152°; hydrogen bond N21-H···O11 2.08 Å; hydrogen bond N24-H···O11 2.24 Å | 10.0 |
| 3 | C1-C2-O3-C4 67°; C2-O3-C4-C5 167°; C5-C6-N7-O8 -58°; C6-N7-O8-H34 -91°; C5-C6-O9-C10 49° | 20.1 |
| 4 | C1-C2-O3-C4 -84°; C2-O3-C4-C5 -176°; C5-C6-N7-O8 159°; C6-N7-O8-H34 95°; C5-C6-O9-C10 -144°; hydrogen bond N21-H···O11 1.96 Å | 21.9 |
| 5 | C1-C2-O3-C4 180°; C2-O3-C4-C5 83°; C5-C6-N7-O8 -70°; C6-N7-O8-H34 125°; C5-C6-O9-C10 -52°; hydrogen bond N21-H···O11 2.11 Å | 29.0 |

CCO[C@H]1C[C@@](NO)(OC(=O)c2nccc3cccc(NC)c23)N1

| conformer | shape | energy above the lowest (kJ/mol) |
| --- | --- | --- |
| 1 | C1-C2-O3-C4 177°; C2-O3-C4-C5 -176°; C5-C6-N7-O8 -130°; C6-N7-O8-H34 -81°; C5-C6-O9-C10 171°; hydrogen bond O8-H···O11 1.92 Å | 0.0 |
| 2 | C1-C2-O3-C4 -180°; C2-O3-C4-C5 78°; C5-C6-N7-O8 -168°; C6-N7-O8-H34 127°; C5-C6-O9-C10 -61°; hydrogen bond N7-H···O11 2.23 Å | 1.1 |
| 3 | C1-C2-O3-C4 -179°; C2-O3-C4-C5 -172°; C5-C6-N7-O8 -42°; C6-N7-O8-H34 -127°; C5-C6-O9-C10 -61°; hydrogen bond N7-H···O11 2.22 Å | 1.9 |
| 4 | C1-C2-O3-C4 -71°; C2-O3-C4-C5 96°; C5-C6-N7-O8 -145°; C6-N7-O8-H34 -53°; C5-C6-O9-C10 162°; hydrogen bond O8-H···O11 1.78 Å | 2.2 |
| 5 | C1-C2-O3-C4 -108°; C2-O3-C4-C5 -59°; C5-C6-N7-O8 -172°; C6-N7-O8-H34 -62°; C5-C6-O9-C10 -69°; hydrogen bond N7-H···O11 2.23 Å | 5.4 |

CCO[C@H]1C[C@H](NO)[C@@H]1OC(=O)[C@]1(CO)Cc2ccccc2[C@@H]1C

| conformer | shape | energy above the lowest (kJ/mol) |
| --- | --- | --- |
| 1 | C1-C2-O3-C4 -180°; C2-O3-C4-C5 -177°; C5-C6-N7-O8 68°; C6-N7-O8-H35 125°; C6-C9-O10-C11 72° | 0.0 |
| 2 | C1-C2-O3-C4 -68°; C2-O3-C4-C5 -170°; C5-C6-N7-O8 -35°; C6-N7-O8-H35 -106°; C6-C9-O10-C11 74°; hydrogen bond O8-H···O15 1.91 Å | 9.7 |
| 3 | C1-C2-O3-C4 73°; C2-O3-C4-C5 74°; C5-C6-N7-O8 -37°; C6-N7-O8-H35 -119°; C6-C9-O10-C11 83° | 10.6 |
| 4 | C1-C2-O3-C4 80°; C2-O3-C4-C5 90°; C5-C6-N7-O8 -36°; C6-N7-O8-H35 -116°; C6-C9-O10-C11 -142°; hydrogen bond O8-H···O15 1.89 Å | 14.3 |
| 5 | C1-C2-O3-C4 -66°; C2-O3-C4-C5 -167°; C5-C6-N7-O8 83°; C6-N7-O8-H35 -127°; C6-C9-O10-C11 90° | 18.8 |

CCO[C@H]1C[C@H](NO)[C@@H]1OC(=O)[C@@]1(CO)Cc2ccccc2[C@H]1C

| conformer | shape | energy above the lowest (kJ/mol) |
| --- | --- | --- |
| 1 | C1-C2-O3-C4 -72°; C2-O3-C4-C5 92°; C5-C6-N7-O8 90°; C6-N7-O8-H35 -130°; C6-C9-O10-C11 124°; hydrogen bond O15-H···O12 2.04 Å | 0.0 |
| 2 | C1-C2-O3-C4 -178°; C2-O3-C4-C5 76°; C5-C6-N7-O8 61°; C6-N7-O8-H35 123°; C6-C9-O10-C11 81°; hydrogen bond O15-H···O12 2.02 Å | 3.7 |
| 3 | C1-C2-O3-C4 -180°; C2-O3-C4-C5 -178°; C5-C6-N7-O8 76°; C6-N7-O8-H35 -124°; C6-C9-O10-C11 81°; hydrogen bond O15-H···O12 2.22 Å | 6.7 |
| 4 | C1-C2-O3-C4 82°; C2-O3-C4-C5 174°; C5-C6-N7-O8 62°; C6-N7-O8-H35 123°; C6-C9-O10-C11 83°; hydrogen bond O15-H···O12 2.28 Å | 6.7 |
| 5 | C1-C2-O3-C4 -177°; C2-O3-C4-C5 179°; C5-C6-N7-O8 178°; C6-N7-O8-H35 115°; C6-C9-O10-C11 154° | 8.5 |